## Isomers (computed, isolated molecules, 298.15 K)

### C16H13BrN2O2S (±4 kJ/mol)

isomer: enthalpy above the lowest of these (kJ/mol)
O=Cc1cccnc1C#C[C@@H]1CC[C@H](Oc2cnsc2)[C@H]1Br: 278.4
O=C(CCOc1ccc2ccccc2c1)Nc1csc(Br)n1: 0.0

### C15H14S (±1.1 kJ/mol)

Sc1cccc(/C=C\Cc2ccccc2)c1: 5.0
Sc1cccc(/C=C/Cc2ccccc2)c1: 0.0

### C9H11F3OS (±1 kJ/mol)

C=CC/C=C/S[C@@H](C=C)OC(F)(F)F: 0.8
C=CC/C=C\S[C@@H](C=C)OC(F)(F)F: 0.0